## Enthalpies of isomers (calculated, isolated molecules, 298.15 K)

### C11H16NP (±0.01 eV)

isomer: relative enthalpy (eV)
- Cc1ccc([C@H]2C[N@]2P(C)C)cc1: 0.000
- Cc1ccc([C@H]2C[N@@]2P(C)C)cc1: 0.001

### C18H27NOS2 (±0.014 eV)

- COc1ccc2c(c1)NC[C@H](SCCC[C@@H]1CCCCS1)C2: 0.000
- COc1ccc2c(c1)NC[C@H](SCCC[C@H]1CCCCS1)C2: 0.087

### C8H14N5O2PS (±0.012 eV)

- CN[C@H](CC[P@@](C)C(=O)c1nnns1)C(N)=O: 0.000
- CN[C@H](CC[P@](C)C(=O)c1nnns1)C(N)=O: 0.028

### C7H7N (±0.008 eV)

- C#CC[N@]1C[C@H]1C#C: 0.000
- C#CC[N@]1C[C@@H]1C#C: 0.033

### C13H19N7O2S (±0.04 eV)

- CC(C)(N)c1nc(C(=O)N(C#N)[C@H]2NCC[C@H]3O[C@]32CN)ns1: 0.000
- C[C@H](N)N(c1cn[nH]n1)c1cccc2c1[C@H](NN)C(O)(O)CS2: 0.197
- NNCCc1ccc(NS(=O)(=O)c2cc(CNN)cnn2)cc1: 2.117

### C4H8N2O (±0.014 eV)

- C/N=C(\C)C(N)=O: 0.000
- C/N=C/CC(N)=O: 0.134
- N#CC[C@H](O)CN: 0.454
- N#C[C@H](O)CCN: 0.594
- N#C[C@H](CN)CO: 0.623
- NC/N=C/CC=O: 1.170
- C[C@H](O)CC=[N+]=[N-]: 1.926
- C=C[C@H](CN)N=O: 3.196

### C13H9F3O2 (±0.012 eV)

- C#C[C@H]1COC(=O)[C@@H]1c1ccc(C(F)(F)F)cc1: 0.000
- C#C[C@H]1COC(=O)[C@H]1c1ccc(C(F)(F)F)cc1: 0.056

### C8H11FO2 (±0.009 eV)

- O=C(/C=C(\O)C1CC1)CCF: 0.000
- O=C(/C=C(/O)C1CC1)CCF: 0.371